Isomers, computed (gas phase, 298.15 K)

**C6H14O2Si (±0.8 kJ/mol)**

isomer,enthalpy above the lowest of these (kJ/mol)
CO/C=C/O[Si](C)(C)C,6
CO/C=C\O[Si](C)(C)C,0

**C13H16F2N2O6S (±4 kJ/mol)**

isomer,enthalpy above the lowest of these (kJ/mol)
COc1ccc(C(F)F)c(NC(=O)CS(=O)(=O)C/C(CO)=N\O)c1,113
COC(=O)c1c(O)c([C@@H](CO)C(F)F)c(NC(C)=O)c(S)c1NO,0

**C13H16N3OP (±3 kJ/mol)**

isomer,enthalpy above the lowest of these (kJ/mol)
COc1ccc(/C=C/c2c[nH]nn2)c(P(C)C)c1,175
CP(C)Cc1cccc(C(=O)Cc2ncn[nH]2)c1,0

**C5H6ClF3O (±0.8 kJ/mol)**

isomer,enthalpy above the lowest of these (kJ/mol)
FC(F)(F)/C=C\OCCCl,15
FC(F)(F)/C=C/OCCCl,0

**C11H13NO2 (±1 kJ/mol)**

isomer,enthalpy above the lowest of these (kJ/mol)
C=C(CO/C=C/OC)c1ccncc1,2
C=C(CO/C=C\OC)c1ccncc1,0

**C12H15ClO2S (±3 kJ/mol)**

isomer,enthalpy above the lowest of these (kJ/mol)
CS(=O)(=O)[C@@H]1CC[C@H](c2ccc(Cl)cc2)C1,44
CSCC(=O)O[C@@H](C)Cc1ccc(Cl)cc1,0

**C9H15NO2 (±2 kJ/mol)**

isomer,enthalpy above the lowest of these (kJ/mol)
CC[C@@]12CCCC[C@@H]1[C@H]2[N+](=O)[O-],366
O=[N+]([O-])C/C=C/C1CCCCC1,343
O=[N+]([O-])[C@@H]1CCC[C@@H]2CCC[C@H]21,270
CC(=O)N1C[C@@H]2CCCC[C@@H]2O1,168
O=C(O)[C@@H]1C[C@H]2CCC[C@@H]2CN1,9
O=C(O)[C@@H]1C[C@H]2CCNC[C@H]2C1,8
O=C(O)[C@@H]1CN[C@H]2CCC[C@H]2C1,4
O=C(O)[C@@H]1C[C@@H]2CCCN[C@@H]2C1,0

**C7H16N2O2 (±0.9 kJ/mol)**

isomer,enthalpy above the lowest of these (kJ/mol)
C[C@@H]1[C@H](N(C)C)CO[C@@H]1NO,9
C[C@@H]1[C@H](NO)OC[C@H]1N(C)C,6
C[C@@H]1[C@@H](NO)OC[C@@H]1N(C)C,1
C[C@H]1[C@H](N(C)C)CO[C@@H]1NO,0